Conformers of C[C@@H](/C(=N\O)[C@@H]1CNCSC1)[N+](=O)[O-], calculated (gas phase, atoms numbered as in the SMILES, hydrogens last, ±0.4 kJ/mol):

{"conformer": "1", "shape": "C1-C2-C3-N4 -85°; C3-N4-O5-H19 -176°; C2-C3-C6-C7 -151°; C1-C2-N12-O13 -37°; C3 on C6 axial", "relative_energy_kj_per_mol": 0.0}
{"conformer": "2", "shape": "C1-C2-C3-N4 66°; C3-N4-O5-H19 174°; C2-C3-C6-C7 -60°; C1-C2-N12-O13 11°; C3 on C6 axial", "relative_energy_kj_per_mol": 8.2}
{"conformer": "3", "shape": "C1-C2-C3-N4 68°; C3-N4-O5-H19 175°; C2-C3-C6-C7 62°; C1-C2-N12-O13 15°; C3 on C6 axial", "relative_energy_kj_per_mol": 10.5}
{"conformer": "4", "shape": "C1-C2-C3-N4 -86°; C3-N4-O5-H19 -180°; C2-C3-C6-C7 -43°; C1-C2-N12-O13 3°; C3 on C6 axial", "relative_energy_kj_per_mol": 13.2}